## Computed heats of reaction (gas phase, 298.15 K, machine-learned potential, ±0.7 kcal/mol)

| reaction | type | reaction enthalpy (kcal/mol) | Gibbs energy of reaction (kcal/mol) | log10 K |
| --- | --- | --- | --- | --- |
| CC(CCl)COC(=O)C(N)Cl + Cl -> CC(C)COC(=O)C(N)Cl + ClCl | reverse of the chlorination of a saturated carbon | 28.3 | 27.4 | -20.1 |
| CC(C)COC(=O)C(N)O + Cl -> CC(C)COC(=O)C(N)Cl + O | reverse of the exchange of chlorine for hydroxyl | -2.2 | -2.7 | 2.0 |
| CC(=O)Nc1cc(Cl)c2c(C3CC3)c[nH]c2c1 + Cl -> CC(=O)Nc1ccc2c(C3CC3)c[nH]c2c1 + ClCl | reverse of the chlorination of the aromatic ring | 29.3 | 28.6 | -21.0 |
| CC(=O)Nc1cc2[nH]cc(C3CC3)c2cc1Cl + Cl -> CC(=O)Nc1ccc2c(C3CC3)c[nH]c2c1 + ClCl | reverse of the chlorination of the aromatic ring | 30.3 | 29.6 | -21.7 |
| NC(C(=O)O)C(F)(F)F + NCCN -> NCCNC(=O)C(N)C(F)(F)F + O | reverse of the hydrolysis of the C(=O)-N bond | -9.8 | -8.2 | 6.0 |
| NCC(Cl)NC(=O)C(N)C(F)(F)F + Cl -> NCCNC(=O)C(N)C(F)(F)F + ClCl | reverse of the chlorination of a saturated carbon | 32.5 | 31.6 | -23.1 |
| NC1CC(Cl)CO1 + 2 O -> O=[N+]([O-])C1CC(Cl)CO1 + 3 [H][H] | reverse of the reduction of the nitro group with hydrogen | 108.8 | 105.1 | -77.0 |
| O=[N+]([O-])C1CC(Cl)C(Cl)O1 + Cl -> O=[N+]([O-])C1CC(Cl)CO1 + ClCl | reverse of the chlorination of a saturated carbon | 30.0 | 28.9 | -21.2 |
| OCc1cc(C(O)Cl)c(Br)o1 + Cl -> OCc1cc(CO)c(Br)o1 + ClCl | reverse of the chlorination of a saturated carbon | 31.9 | 31.0 | -22.7 |
| OCc1cc(CO)c(Cl)o1 + Br -> OCc1cc(CO)c(Br)o1 + Cl | reverse of the exchange of bromine for chlorine | -0.9 | -0.8 | 0.6 |
| CC(C)(C)C1CC(Cc2ccc(Cl)cc2)C(=O)O1 + Cl -> CC(C)(C)C1CC(Cc2ccccc2)C(=O)O1 + ClCl | reverse of the chlorination of the aromatic ring | 29.5 | 28.9 | -21.2 |
| CC(C)(C)C1CC(Cc2ccccc2Cl)C(=O)O1 + Cl -> CC(C)(C)C1CC(Cc2ccccc2)C(=O)O1 + ClCl | reverse of the chlorination of the aromatic ring | 30.3 | 29.4 | -21.5 |